Electron affinities of radicals (computed, gas phase, 298.15 K, ±0.5 kcal/mol):

radical	anion	electron affinity (kcal/mol)
CCc1ncccc1[N]C(C)=O	CCc1ncccc1[N-]C(C)=O	66.4
[CH2]C(=O)Nc1cccnc1CC	[CH2-]C(=O)Nc1cccnc1CC	46.4
[CH2]C(=O)Oc1cccnc1CC	[CH2-]C(=O)Oc1cccnc1CC	54.6
CCc1ncccc1[S]	CCc1ncccc1[S-]	60.3
[CH2]S(=O)(=O)c1cccnc1CC	[CH2-]S(=O)(=O)c1cccnc1CC	59.7
CN(C)c1cccnc1C([O])=O	CN(C)c1cccnc1C(=O)[O-]	79.2
CN(C)c1cccnc1C([NH])=O	CN(C)c1cccnc1C([NH-])=O	68.4
CN(C)c1cccnc1C[O]	CN(C)c1cccnc1C[O-]	49.9
CN(C)c1cccnc1[O]	CN(C)c1cccnc1[O-]	53.3
CN(C)c1cccnc1[S]	CN(C)c1cccnc1[S-]	56.9